Relaxed molecules, calculated positions (nm). Atoms in no particular order

atom x y z
H1 -0.0587 -0.1965 0.1102
C2 0.1072 0.2479 -0.0964
O3 -0.3875 -0.3516 -0.0252
C4 0.1553 0.2685 0.0329
H5 0.2056 0.4636 0.0071
C6 0.1376 0.1672 0.1279
C7 -0.2796 -0.3444 0.0277
C8 -0.0807 -0.1965 0.0041
H9 -0.0708 -0.1004 -0.1802
H10 0.0057 0.1154 -0.2297
Br11 -0.0430 -0.4771 -0.0238
C12 0.0235 0.0282 -0.0347
C13 -0.0458 -0.0939 -0.0748
H14 0.2253 0.4079 0.1630
H15 0.0612 -0.0265 0.1705
H16 0.1757 0.1812 0.2282
C17 0.0728 0.0497 0.0946
N18 0.2257 0.3841 0.0653
C19 0.0426 0.1296 -0.1288
C20 -0.1526 -0.3147 -0.0483
H21 0.1207 0.3246 -0.1715
H22 -0.2667 -0.3585 0.1363
H23 -0.1737 -0.3081 -0.1545

Bonds of each atom but hydrogen, with their lengths:
C2: C4 0.1395, C19 0.1386, H21 0.1082
O3: C7 0.1204
C4: C2 0.1395, C6 0.1400, N18 0.1392
C6: C4 0.1400, H16 0.1082, C17 0.1383
C7: O3 0.1204, C20 0.1510, H22 0.1103
C8: H1 0.1084, C13 0.1341, C20 0.1479
Br11: C20 0.1974
C12: C13 0.1460, C17 0.1400, C19 0.1396
C13: C8 0.1341, H9 0.1085, C12 0.1460
C17: C6 0.1383, C12 0.1400, H15 0.1082
N18: C4 0.1392, H5 0.1006, H14 0.1006
C19: C2 0.1386, H10 0.1084, C12 0.1396
C20: C7 0.1510, C8 0.1479, Br11 0.1974, H23 0.1085

Double bonds: O3=C7, C8=C13
Aromatic bonds: C2:C4, C2:C19, C4:C6, C6:C17, C12:C17, C12:C19

SMILES: Nc1ccc(/C=C/[C@@H](Br)C=O)cc1

Atoms in the order of the SMILES: N18, C4, C6, C17, C12, C13, C8, C20, Br11, C7, O3, C19, C2

atom x y z
N1 0.0375 0.0681 -0.0808
C2 0.0483 -0.2851 0.2229
H3 0.0110 -0.3536 0.2950
C4 -0.1792 0.1884 -0.0889
H5 0.0620 -0.2317 -0.1083
H6 0.2429 -0.0860 0.0650
O7 0.0281 0.0690 0.1456
C8 0.0616 0.0162 0.0405
C9 0.0906 -0.2058 0.1428
O10 -0.2502 0.2135 -0.1845
H11 0.0101 0.2643 -0.0207
N12 -0.2256 0.1525 0.0328
C13 0.1409 -0.1153 0.0391
H14 -0.3245 0.1401 0.0443
C15 -0.0270 0.1967 -0.0978
H16 -0.1612 0.1292 0.1068
H17 -0.0024 0.2357 -0.1960
N18 0.1444 -0.1744 -0.0948
H19 0.2239 -0.2362 -0.1028
H20 0.0689 0.0142 -0.1599

Bonds of each atom but hydrogen, with their lengths:
N1: C8 0.1341, C15 0.1449, H20 0.1007
C2: H3 0.1062, C9 0.1204
C4: O10 0.1217, N12 0.1351, C15 0.1527
O7: C8 0.1223
C8: N1 0.1341, O7 0.1223, C13 0.1536
C9: C2 0.1204, C13 0.1465
O10: C4 0.1217
N12: C4 0.1351, H14 0.1003, H16 0.1008
C13: H6 0.1092, C8 0.1536, C9 0.1465, N18 0.1464
C15: N1 0.1449, C4 0.1527, H11 0.1090, H17 0.1085
N18: H5 0.1013, C13 0.1464, H19 0.1010

Double bonds: C4=O10, O7=C8
Triple bond: C2#C9

SMILES: C#C[C@@H](N)C(=O)NCC(N)=O

Atoms in the order of the SMILES: C2, C9, C13, N18, C8, O7, N1, C15, C4, N12, O10

atom x y z
H1 0.1968 0.0031 0.2411
O2 0.0746 0.2866 0.1692
C3 0.1414 -0.0345 0.1559
H4 -0.0090 -0.0445 -0.3874
H5 -0.0091 0.0912 0.3342
H6 -0.1676 -0.0245 0.0182
C7 -0.0812 -0.1848 -0.1793
H8 -0.1552 -0.2569 -0.1447
H9 -0.1359 0.0779 -0.3642
C10 -0.0712 0.0069 -0.3134
C11 -0.0572 0.2373 0.1850
C12 -0.0597 0.0941 0.2376
H13 -0.1636 0.0645 0.2531
C14 0.0068 -0.0004 0.1413
C15 -0.0014 -0.1321 -0.0626
H16 -0.0061 0.0607 -0.2442
C17 0.1330 -0.1644 -0.0468
H18 -0.0143 -0.2357 -0.2496
O19 -0.1550 -0.0844 -0.2459
H20 0.3086 -0.1414 0.0745
H21 -0.1056 0.3041 0.2559
C22 -0.0633 -0.0502 0.0317
H23 0.1203 0.2284 0.1078
C24 0.2041 -0.1161 0.0625
H25 -0.1121 0.2424 0.0905
H26 0.1820 -0.2273 -0.1201

Bonds of each atom but hydrogen, with their lengths:
O2: C11 0.1416, H23 0.0962
C3: H1 0.1084, C14 0.1396, C24 0.1390
C7: H8 0.1090, C15 0.1509, H18 0.1096, O19 0.1413
C10: H4 0.1095, H9 0.1087, H16 0.1092, O19 0.1411
C11: O2 0.1416, C12 0.1526, H21 0.1088, H25 0.1094
C12: H5 0.1091, C11 0.1526, H13 0.1091, C14 0.1504
C14: C3 0.1396, C12 0.1504, C22 0.1393
C15: C7 0.1509, C17 0.1391, C22 0.1394
C17: C15 0.1391, C24 0.1390, H26 0.1083
O19: C7 0.1413, C10 0.1411
C22: H6 0.1083, C14 0.1393, C15 0.1394
C24: C3 0.1390, C17 0.1390, H20 0.1082

Aromatic bonds: C3:C14, C3:C24, C14:C22, C15:C17, C15:C22, C17:C24

SMILES: COCc1cccc(CCO)c1

Atoms in the order of the SMILES: C10, O19, C7, C15, C17, C24, C3, C14, C12, C11, O2, C22